Calculated enthalpies of homolysis (gas phase, 298.15 K, ±2 kJ/mol)

**O=[N+]([O-])c1cccc(S(=O)(=O)NCC(F)(F)F)c1**

bond,radicals formed,enthalpy of homolysis (kJ/mol)
C-F,O=[N+]([O-])c1cccc(S(=O)(=O)NC[C](F)F)c1 + [F],533
C-H,O=[N+]([O-])c1[c]c(S(=O)(=O)NCC(F)(F)F)ccc1 + [H],489
C-H,O=[N+]([O-])c1[c]ccc(S(=O)(=O)NCC(F)(F)F)c1 + [H],486
C-H,O=[N+]([O-])c1cc[c]c(S(=O)(=O)NCC(F)(F)F)c1 + [H],481
C-H,O=[N+]([O-])c1c[c]cc(S(=O)(=O)NCC(F)(F)F)c1 + [H],477
N-H,O=[N+]([O-])c1cccc(S(=O)(=O)[N]CC(F)(F)F)c1 + [H],430
C-H,O=[N+]([O-])c1cccc(S(=O)(=O)N[CH]C(F)(F)F)c1 + [H],403
C-C,[CH2]NS(=O)(=O)c1cccc([N+](=O)[O-])c1 + F[C](F)F,391
C-N,[NH]S(=O)(=O)c1cccc([N+](=O)[O-])c1 + [CH2]C(F)(F)F,376
C-S,O=[N+]([O-])c1c[c]ccc1 + O=[S](=O)NCC(F)(F)F,351
N-S,O=[N+]([O-])c1cccc([S](=O)=O)c1 + [NH]CC(F)(F)F,312
C-N,O=[N+][O-] + O=S(=O)(NCC(F)(F)F)c1c[c]ccc1,301

**COc1ccncc1C(C)(C)C**

bond,radicals formed,enthalpy of homolysis (kJ/mol)
C-H,COc1[c]cncc1C(C)(C)C + [H],469
C-H,COc1c[c]ncc1C(C)(C)C + [H],448
C-H,COc1ccn[c]c1C(C)(C)C + [H],442
C-H,[CH2]C(C)(C)c1cnccc1OC + [H],427
C-O,C[O] + CC(C)(C)c1[c]ccnc1,419
C-H,[CH2]Oc1ccncc1C(C)(C)C + [H],410
C-C,COc1[c]cncc1 + C[C](C)C,407
C-C,COc1ccncc1[C](C)C + [CH3],324
C-O,[CH3] + CC(C)(C)c1cnccc1[O],287

**O=C(CS)c1cccc(CO)c1**

bond,radicals formed,enthalpy of homolysis (kJ/mol)
C-H,O=C(CS)c1cc[c]c(CO)c1 + [H],472
C-H,O=C(CS)c1c[c]cc(CO)c1 + [H],472
C-H,O=C(CS)c1[c]c(CO)ccc1 + [H],469
C-H,O=C(CS)c1[c]ccc(CO)c1 + [H],467
O-H,[O]Cc1cccc(C(=O)CS)c1 + [H],440
C-C,O=C(CS)c1c[c]ccc1 + [CH2]O,415
C-C,O=[C]CS + OCc1c[c]ccc1,409
S-H,O=C(C[S])c1cccc(CO)c1 + [H],365
C-H,O=C(CS)c1cccc([CH]O)c1 + [H],347
C-O,[CH2]c1cccc(C(=O)CS)c1 + [OH],341
C-H,O=C([CH]S)c1cccc(CO)c1 + [H],339
C-C,O=[C]c1cccc(CO)c1 + [CH2]S,321
C-S,[CH2]C(=O)c1cccc(CO)c1 + [SH],284

**CCc1ccc(CN)cn1**

bond,radicals formed,enthalpy of homolysis (kJ/mol)
C-H,CCc1[c]cc(CN)cn1 + [H],470
C-H,CCc1c[c]c(CN)cn1 + [H],468
C-H,CCc1ccc(CN)[c]n1 + [H],445
C-H,[CH2]Cc1ccc(CN)cn1 + [H],426
N-H,CCc1ccc(C[NH])cn1 + [H],419
C-C,[CH2]C + NCc1cc[c]nc1,414
C-C,CCc1cc[c]cn1 + [CH2]N,402
C-H,C[CH]c1ccc(CN)cn1 + [H],366
C-H,CCc1ccc([CH]N)cn1 + [H],336
C-C,[CH3] + [CH2]c1ccc(CN)cn1,329
C-N,[CH2]c1ccc(CC)nc1 + [NH2],307